## Deprotonation enthalpies (computed, isolated molecules, 298.15 K, from a machine-learned potential, ±2 kJ/mol)

### CN(Cc1ccccc1)C(=O)CS

ion formed: atom, deprotonation enthalpy (kJ/mol)
- CN(Cc1ccccc1)C(=O)C[S-]: S, 1430
- CN(Cc1ccccc1)C(=O)[CH-]S: C, 1510

### CC(=O)c1cc(O)ccn1

- CC(=O)c1cc([O-])ccn1: O, 1397
- [CH2-]C(=O)c1cc(O)ccn1: C, 1510

### CN(C)c1ccc(N=Cc2cccnc2)cc1S(C)(=O)=O

- [CH2-]S(=O)(=O)c1cc(N=Cc2cccnc2)ccc1N(C)C: C, 1515